# Conformers, calculated (isolated molecules, atoms numbered as in the SMILES, hydrogens last, from a machine-learned potential, ±0.1 kcal/mol)

## C/N=C(/Cc1ccc(C(F)(F)F)cc1)P(C)C

conformer	shape	energy above the lowest (kcal/mol)
1	N2-C3-C4-C5 -98°; C3-C4-C5-C6 -132°; C7-C8-C9-F10 82°; N2-C3-P15-C16 78°	0.00
2	N2-C3-C4-C5 -97°; C3-C4-C5-C6 -131°; C7-C8-C9-F10 -31°; N2-C3-P15-C16 -179°	0.01
3	N2-C3-C4-C5 -98°; C3-C4-C5-C6 -133°; C7-C8-C9-F10 43°; N2-C3-P15-C16 78°	0.02
4	N2-C3-C4-C5 -110°; C3-C4-C5-C6 39°; C7-C8-C9-F10 -169°; N2-C3-P15-C16 -72°	0.43
5	N2-C3-C4-C5 105°; C3-C4-C5-C6 138°; C7-C8-C9-F10 -42°; N2-C3-P15-C16 172°	0.44

## C/N=C(/Cc1ccc(C)cc1)C(=O)O

conformer	shape	energy above the lowest (kcal/mol)
1	N2-C3-C4-C5 -117°; C3-C4-C5-C6 -114°; N2-C3-C12-O13 39°; C3-C12-O14-H27 -179°	0.00
2	N2-C3-C4-C5 114°; C3-C4-C5-C6 -67°; N2-C3-C12-O13 -37°; C3-C12-O14-H27 179°	0.04
3	N2-C3-C4-C5 -101°; C3-C4-C5-C6 -121°; N2-C3-C12-O13 -67°; C3-C12-O14-H27 178°	1.60
4	N2-C3-C4-C5 6°; C3-C4-C5-C6 -97°; N2-C3-C12-O13 -48°; C3-C12-O14-H27 179°	2.11

## C/N=C(\Cc1ccc(C)cc1)C(=O)O

conformer	shape	energy above the lowest (kcal/mol)
1	N2-C3-C4-C5 84°; C3-C4-C5-C6 -104°; N2-C3-C12-O13 -179°; C3-C12-O14-H27 0°; hydrogen bond O14-H···N2 1.94 Å	0.00
2	N2-C3-C4-C5 -83°; C3-C4-C5-C6 -74°; N2-C3-C12-O13 179°; C3-C12-O14-H27 0°; hydrogen bond O14-H···N2 1.94 Å	0.01
3	N2-C3-C4-C5 -84°; C3-C4-C5-C6 -74°; N2-C3-C12-O13 180°; C3-C12-O14-H27 0°; hydrogen bond O14-H···N2 1.94 Å	0.04
4	N2-C3-C4-C5 -82°; C3-C4-C5-C6 108°; N2-C3-C12-O13 179°; C3-C12-O14-H27 0°; hydrogen bond O14-H···N2 1.94 Å	0.06

## C/N=C(\Cc1ccc(C)cc1)[C@H]1CO1

conformer	shape	energy above the lowest (kcal/mol)
1	N2-C3-C4-C5 -88°; C3-C4-C5-C6 -158°; N2-C3-C12-C13 146°	0.00
2	N2-C3-C4-C5 72°; C3-C4-C5-C6 62°; N2-C3-C12-C13 139°	0.27
3	N2-C3-C4-C5 70°; C3-C4-C5-C6 -122°; N2-C3-C12-C13 141°	0.29
4	N2-C3-C4-C5 70°; C3-C4-C5-C6 -123°; N2-C3-C12-C13 140°	0.30
5	N2-C3-C4-C5 -64°; C3-C4-C5-C6 -48°; N2-C3-C12-C13 33°	2.70

## C/N=C(/Cc1ccc(C)cc1)N(C)C

conformer	shape	energy above the lowest (kcal/mol)
1	N2-C3-C4-C5 -114°; C3-C4-C5-C6 -134°; N2-C3-N12-C13 62°	0.00
2	N2-C3-C4-C5 -113°; C3-C4-C5-C6 46°; N2-C3-N12-C13 -160°	0.00
3	N2-C3-C4-C5 -114°; C3-C4-C5-C6 45°; N2-C3-N12-C13 63°	0.03
4	N2-C3-C4-C5 -94°; C3-C4-C5-C6 -136°; N2-C3-N12-C13 163°	1.01

## C/N=C(\Cc1ccc(C)cc1)N(C)C

conformer	shape	energy above the lowest (kcal/mol)
1	N2-C3-C4-C5 -93°; C3-C4-C5-C6 -154°; N2-C3-N12-C13 146°	0.00
2	N2-C3-C4-C5 -94°; C3-C4-C5-C6 -153°; N2-C3-N12-C13 146°	0.03
3	N2-C3-C4-C5 -107°; C3-C4-C5-C6 -153°; N2-C3-N12-C13 -8°	0.71
4	N2-C3-C4-C5 -112°; C3-C4-C5-C6 30°; N2-C3-N12-C13 -156°	0.74
5	N2-C3-C4-C5 -67°; C3-C4-C5-C6 140°; N2-C3-N12-C13 -134°	1.87